## Computed conformers of C=C(C)CO/C=C\OC(F)(F)F (gas phase, atoms numbered as in the SMILES, hydrogens last, machine-learned potential, ±0.4 kJ/mol)

conformer,shape,relative energy (kJ/mol)
1,C1-C2-C4-O5 125°; C2-C4-O5-C6 -67°; C4-O5-C6-C7 171°; C6-C7-O8-C9 -163°; C7-O8-C9-F10 -60°,0.00
2,C1-C2-C4-O5 126°; C2-C4-O5-C6 -67°; C4-O5-C6-C7 168°; C6-C7-O8-C9 161°; C7-O8-C9-F10 60°,0.15
3,C1-C2-C4-O5 125°; C2-C4-O5-C6 -65°; C4-O5-C6-C7 -175°; C6-C7-O8-C9 -175°; C7-O8-C9-F10 -179°,0.53
4,C1-C2-C4-O5 -11°; C2-C4-O5-C6 -78°; C4-O5-C6-C7 1°; C6-C7-O8-C9 143°; C7-O8-C9-F10 -58°,2.26
5,C1-C2-C4-O5 -125°; C2-C4-O5-C6 -172°; C4-O5-C6-C7 -170°; C6-C7-O8-C9 -170°; C7-O8-C9-F10 -180°,4.42